A distorted molecule: calculated positions (Å) and forces (kcal/mol/Å, ±0.2); atoms in the order of the SMILES, hydrogens last

## O=C(CO)c1ccco1

Energy above the relaxed shape: 3.8 kcal/mol

| atom | x (Å) | y (Å) | z (Å) | Fx (kcal/mol/Å) | Fy (kcal/mol/Å) | Fz (kcal/mol/Å) |
| --- | --- | --- | --- | --- | --- | --- |
| O1 | -0.101 | -1.962 | 1.087 | 6.6 | -29.7 | -0.4 |
| C2 | -0.271 | -0.796 | 0.844 | -12.5 | 13.0 | 21.7 |
| C3 | -1.075 | 0.024 | 1.861 | 14.3 | 36.6 | -37.9 |
| O4 | -1.510 | -0.726 | 2.912 | -1.1 | -17.7 | 11.1 |
| C5 | 0.254 | -0.177 | -0.358 | -0.2 | 7.3 | 7.1 |
| C6 | 0.966 | -0.664 | -1.394 | 8.3 | 28.6 | -24.3 |
| C7 | 1.185 | 0.499 | -2.276 | 11.4 | -53.6 | 2.0 |
| C8 | 0.585 | 1.522 | -1.672 | -4.8 | 38.2 | -3.9 |
| O9 | 0.039 | 1.158 | -0.498 | -12.9 | 8.2 | 4.1 |
| H10 | -0.415 | 0.869 | 2.175 | -11.7 | -10.1 | -1.9 |
| H11 | -1.911 | 0.460 | 1.277 | 5.2 | 0.0 | 9.1 |
| H12 | -1.188 | -1.623 | 2.729 | -1.2 | -0.2 | 3.2 |
| H13 | 1.304 | -1.670 | -1.497 | 1.7 | -6.6 | -3.5 |
| H14 | 1.724 | 0.500 | -3.211 | -3.4 | 1.5 | 3.2 |
| H15 | 0.476 | 2.567 | -1.987 | 0.3 | -15.6 | 10.3 |